Bond dissociation enthalpies, computed (isolated molecules, 298.15 K, machine-learned potential, ±2 kJ/mol)

**CC(=O)Nc1ccc(OS(C)(=O)=O)cc1**

bond  radicals formed                                        bond dissociation enthalpy (kJ/mol)
O-S   CC(=O)Nc1ccc([O])cc1 + C[S](=O)=O                      234
C-S   CC(=O)Nc1ccc(O[S](=O)=O)cc1 + methyl radical, [CH3]    329
C-N   acetyl radical, C[C]=O + CS(=O)(=O)Oc1ccc([NH])cc1     349
C-C   methyl radical, [CH3] + CS(=O)(=O)Oc1ccc(N[C]=O)cc1    370
N-H   CC(=O)[N]c1ccc(OS(C)(=O)=O)cc1 + hydrogen atom, [H]    405
C-H   [CH2]C(=O)Nc1ccc(OS(C)(=O)=O)cc1 + hydrogen atom, [H]  410
C-O   CC(=O)Nc1cc[c]cc1 + CS([O])(=O)=O                      423
C-H   [CH2]S(=O)(=O)Oc1ccc(NC(C)=O)cc1 + hydrogen atom, [H]  438
C-N   CC([NH])=O + CS(=O)(=O)Oc1cc[c]cc1                     462
C-H   CC(=O)Nc1[c]cc(OS(C)(=O)=O)cc1 + hydrogen atom, [H]    475
C-H   CC(=O)Nc1c[c]c(OS(C)(=O)=O)cc1 + hydrogen atom, [H]    479

**C=CN1CC1C1CO1**

bond  radicals formed                        bond dissociation enthalpy (kJ/mol)
C-N   vinyl radical, [CH]=C + C1[N]C1C1CO1   391
C-C   C=CN1[CH]C1 + [CH]1CO1                 427
C-H   C=CN1CC1[C]1CO1 + hydrogen atom, [H]   435
C-H   C=CN1CC1C1[CH]O1 + hydrogen atom, [H]  435
C-H   C=CN1C[C]1C1CO1 + hydrogen atom, [H]   436
C-H   C=CN1[CH]C1C1CO1 + hydrogen atom, [H]  439
C-H   C=[C]N1CC1C1CO1 + hydrogen atom, [H]   446
C-H   [CH]=CN1CC1C1CO1 + hydrogen atom, [H]  473

**C#CN(O)c1cc(F)ccc1Cl**

bond  radicals formed                               bond dissociation enthalpy (kJ/mol)
N-O   C#C[N]c1cc(F)ccc1Cl + hydroxyl radical, [OH]  157
C-N   C#C[N]O + Fc1c[c]c(Cl)cc1                     312
O-H   C#CN([O])c1cc(F)ccc1Cl + hydrogen atom, [H]   324
C-N   [C]#C + O[N]c1cc(F)ccc1Cl                     367
C-Cl  C#CN(O)c1[c]ccc(F)c1 + chlorine atom, [Cl]    403
C-H   C#CN(O)c1cc(F)c[c]c1Cl + hydrogen atom, [H]   481
C-H   C#CN(O)c1cc(F)[c]cc1Cl + hydrogen atom, [H]   485
C-H   C#CN(O)c1[c]c(F)ccc1Cl + hydrogen atom, [H]   490
C-H   [C]#CN(O)c1cc(F)ccc1Cl + hydrogen atom, [H]   491
C-F   C#CN(O)c1c[c]ccc1Cl + fluorine atom, [F]      527

**O=C(NCO)OCBr**

bond  radicals formed                           bond dissociation enthalpy (kJ/mol)
C-Br  [CH2]OC(=O)NCO + bromine atom, [Br]       286
C-O   [O]C(=O)NCO + [CH2]Br                     369
C-O   [CH2]NC(=O)OCBr + hydroxyl radical, [OH]  390
C-O   O=[C]NCO + [O]CBr                         408
C-H   O=C(N[CH]O)OCBr + hydrogen atom, [H]      414
C-H   O=C(NCO)O[CH]Br + hydrogen atom, [H]      417
C-N   [NH]C(=O)OCBr + [CH2]O                    417
C-N   O=[C]OCBr + [NH]CO                        437
O-H   [O]CNC(=O)OCBr + hydrogen atom, [H]       450
N-H   O=C([N]CO)OCBr + hydrogen atom, [H]       461

**CSC1COC(c2ccccc2)C1**

bond  radicals formed                               bond dissociation enthalpy (kJ/mol)
C-S   C[S] + [CH]1COC(c2ccccc2)C1                   298
C-S   methyl radical, [CH3] + [S]C1COC(c2ccccc2)C1  311
C-H   CSC1CO[C](c2ccccc2)C1 + hydrogen atom, [H]    338
C-H   CSC1[CH]OC(c2ccccc2)C1 + hydrogen atom, [H]   385
C-H   CS[C]1COC(c2ccccc2)C1 + hydrogen atom, [H]    385
C-H   [CH2]SC1COC(c2ccccc2)C1 + hydrogen atom, [H]  392
C-H   CSC1[CH]C(c2ccccc2)OC1 + hydrogen atom, [H]   408
C-C   CSC1C[CH]OC1 + phenyl radical, [c]1ccccc1     413
C-H   CSC1COC(c2c[c]ccc2)C1 + hydrogen atom, [H]    471
C-H   CSC1COC(c2[c]cccc2)C1 + hydrogen atom, [H]    471
C-H   CSC1COC(c2cc[c]cc2)C1 + hydrogen atom, [H]    472

**CC(=O)OC(C)(C)CC(=O)O**

bond  radicals formed                                 bond dissociation enthalpy (kJ/mol)
C-C   C[C](C)OC(C)=O + [CH2]C(=O)O                    352
C-O   CC([O])=O + C[C](C)CC(=O)O                      366
C-C   C[C](CC(=O)O)OC(C)=O + methyl radical, [CH3]    368
C-C   methyl radical, [CH3] + CC(C)(CC(=O)O)O[C]=O    385
C-C   [CH2]C(C)(C)OC(C)=O + O=[C]O                    388
C-H   CC(=O)OC(C)(C)[CH]C(=O)O + hydrogen atom, [H]   399
C-O   acetyl radical, C[C]=O + CC(C)([O])CC(=O)O      413
C-H   [CH2]C(=O)OC(C)(C)CC(=O)O + hydrogen atom, [H]  413
C-H   [CH2]C(C)(CC(=O)O)OC(C)=O + hydrogen atom, [H]  433
O-H   CC(=O)OC(C)(C)CC([O])=O + hydrogen atom, [H]    456
C-O   CC(=O)OC(C)(C)C[C]=O + hydroxyl radical, [OH]   457

**CCC1CCC(CO)CC1**

bond  radicals formed                             bond dissociation enthalpy (kJ/mol)
C-C   CCC1CC[CH]CC1 + [CH2]O                      360
C-C   ethyl radical, [CH2]C + OCC1CC[CH]CC1       367
C-C   methyl radical, [CH3] + [CH2]C1CCC(CO)CC1   373
C-O   [CH2]C1CCC(CC)CC1 + hydroxyl radical, [OH]  394
C-H   CCC1CCC([CH]O)CC1 + hydrogen atom, [H]      398
C-H   CCC1CC[C](CO)CC1 + hydrogen atom, [H]       408
C-H   CC[C]1CCC(CO)CC1 + hydrogen atom, [H]       409
C-H   C[CH]C1CCC(CO)CC1 + hydrogen atom, [H]      413
C-H   CCC1[CH]CC(CO)CC1 + hydrogen atom, [H]      414
C-H   CCC1C[CH]C(CO)CC1 + hydrogen atom, [H]      415
C-H   [CH2]CC1CCC(CO)CC1 + hydrogen atom, [H]     422
O-H   CCC1CCC(C[O])CC1 + hydrogen atom, [H]       437